Computed bond lengths and angles of NC(=O)CC(=O)/C=C\CCl (isolated molecules, atoms numbered as in the SMILES, hydrogens last):

{"bond": "N1-C2", "length_angstrom": 1.352}
{"bond": "C2=O3", "length_angstrom": 1.215}
{"bond": "C2-C4", "length_angstrom": 1.526}
{"bond": "C4-C5", "length_angstrom": 1.514}
{"bond": "C5=O6", "length_angstrom": 1.222}
{"bond": "C5-C7", "length_angstrom": 1.475}
{"bond": "C7=C8", "length_angstrom": 1.341}
{"bond": "C8-C9", "length_angstrom": 1.492}
{"bond": "C9-Cl10", "length_angstrom": 1.787}

{"angle": "N1-C2-O3", "value_degrees": 123.9}
{"angle": "N1-C2-C4", "value_degrees": 115.7}
{"angle": "O3-C2-C4", "value_degrees": 120.3}
{"angle": "C2-C4-C5", "value_degrees": 116.7}
{"angle": "C4-C5-O6", "value_degrees": 121.7}
{"angle": "C4-C5-C7", "value_degrees": 116.6}
{"angle": "O6-C5-C7", "value_degrees": 121.7}
{"angle": "C5-C7-C8", "value_degrees": 123.9}
{"angle": "C7-C8-C9", "value_degrees": 126.2}
{"angle": "C8-C9-Cl10", "value_degrees": 110.0}